# Vibrations of [SiH3]C/N=C\C1CCC1, C6H13NSi (computed, gas phase, harmonic)

Harmonic vibrations (cm^-1): 44, 70, 126, 133, 158, 224, 302, 357, 514, 516, 559, 599, 671, 750, 784, 805, 888, 895, 916, 939, 941, 961, 964, 966, 981, 1005, 1060, 1117, 1155, 1208, 1217, 1240, 1249, 1256, 1262, 1276, 1282, 1345, 1406, 1474, 1483, 1492, 1517, 1688, 2243, 2256, 2270, 3005, 3048, 3056, 3063, 3070, 3074, 3089, 3116, 3121, 3135
Zero-point energy: 110.6 kcal/mol
Entropy at 298.15 K (vibrations below 60 cm^-1 counted as 60): 402.9 J/(mol K)
Rotational constants (GHz): 3.394, 0.897, 0.766